Torsional profiles (computed, isolated molecules, the rest relaxed at each angle, atoms numbered as in the SMILES, hydrogens last, from a machine-learned potential, ±0.1 kcal/mol):

**CC(C)[C@@H](C)Br**

C1-C2-C4-C5 angle (degrees)	torsional energy (kcal/mol)
-165	1.4
-150	4.2
-135	7.1
-120	8.2
-105	6.6
-90	3.8
-75	1.5
-60	0.4
-45	0.5
-30	2.0
-15	4.1
0	5.1
15	3.9
30	2.0
45	0.6
60	0.4
75	1.3
90	2.9
105	4.6
120	5.0
135	3.5
150	1.4
165	0.1
180	0.0

**C#C/C=N/CC(C)C**

C3-N4-C5-C6 angle (degrees)	torsional energy (kcal/mol)
-165	1.3
-150	0.7
-135	0.1
-120	0.0
-105	0.4
-90	1.3
-75	3.1
-60	5.4
-45	6.6
-30	6.6
-15	6.3
0	6.1
15	6.3
30	6.6
45	6.6
60	5.4
75	3.1
90	1.3
105	0.4
120	0.0
135	0.1
150	0.7
165	1.3
180	1.7

**CC#CC/C=N/C**

C3-C4-C5-N6 angle (degrees)	torsional energy (kcal/mol)
-165	0.8
-150	0.3
-135	0.0
-120	0.0
-105	0.5
-90	1.3
-75	2.3
-60	2.9
-45	2.8
-30	2.3
-15	1.8
0	1.6
15	1.8
30	2.3
45	2.8
60	2.9
75	2.3
90	1.3
105	0.5
120	0.0
135	0.0
150	0.3
165	0.8
180	1.0

**O=C(O)C1=NCCO1**

O1-C2-C4-N5 angle (degrees)	torsional energy (kcal/mol)
-165	0.4
-150	1.6
-135	3.3
-120	5.3
-105	7.1
-90	8.1
-75	8.1
-60	7.1
-45	5.8
-30	4.7
-15	4.1
0	3.9
15	4.1
30	4.7
45	5.8
60	7.1
75	8.1
90	8.1
105	7.1
120	5.3
135	3.3
150	1.6
165	0.4
180	0.0

**FC(F)c1cc(CCl)[nH]n1**

F1-C2-C4-C5 angle (degrees)	torsional energy (kcal/mol)
-165	2.5
-150	2.1
-135	1.7
-120	1.3
-105	0.9
-90	0.4
-75	0.1
-60	0.0
-45	0.2
-30	0.5
-15	0.9
0	1.4
15	0.9
30	0.5
45	0.2
60	0.0
75	0.1
90	0.4
105	0.9
120	1.3
135	1.7
150	2.1
165	2.5
180	2.8